# Bonds broken and formed, computed (isolated molecules, 298.15 K, bond dissociation enthalpies in kJ/mol, machine-learned potential, ±1.9 kJ/mol)

CSCN(C)C + N → CSCN + CNC; broken C-N in CSCN(C)C 304, N-H in N 449; formed C-N in CSCN 333, N-H in CNC 393; ΔH 753 - 726 = 27 kJ/mol

CC#CCC(C)=O + CCl → C + CC(=O)CC#CCCl; broken H-C in CC#CCC(C)=O 381, C-Cl in CCl 350; formed H-C in C 438, C-Cl in CC(=O)CC#CCCl 293; ΔH 731 - 731 = 0 kJ/mol